**Bonds broken and formed (calculated, gas phase, 298.15 K, bond dissociation enthalpies in kJ/mol, machine-learned potential, ±2 kJ/mol)**

C=C(C)CC(N)C#N + O → C=C(C)O + CC(N)C#N
Broken: C-C in C=C(C)CC(N)C#N 419, O-H in O 496
Formed: C-O in C=C(C)O 459, C-H in CC(N)C#N 433
ΔH = 915 - 892 = 23 kJ/mol

CC(CC[N+](=O)[O-])c1ccccc1 + CCl → Cc1ccccc1 + CC(Cl)CC[N+](=O)[O-]
Broken: C-C in CC(CC[N+](=O)[O-])c1ccccc1 428, C-Cl in CCl 350
Formed: C-C in Cc1ccccc1 431, C-Cl in CC(Cl)CC[N+](=O)[O-] 358
ΔH = 778 - 789 = -11 kJ/mol

Cc1cccc(CCC2CC2)c1 + ClCl → Cc1cccc(CCCl)c1 + ClC1CC1
Broken: C-C in Cc1cccc(CCC2CC2)c1 414, Cl-Cl in ClCl 242
Formed: C-Cl in Cc1cccc(CCCl)c1 358, C-Cl in ClC1CC1 384
ΔH = 656 - 742 = -86 kJ/mol